**Computed conformers of C#CC/C(=N\O)C(C)(C)C (isolated molecules, atoms numbered as in the SMILES, hydrogens last, ±0.1 kcal/mol)**

conformer: shape | energy above the lowest (kcal/mol)
- 1: C2-C3-C4-N5 -83°; C4-N5-O6-H14 180°; C3-C4-C7-C8 -174° | 0.00
- 2: C2-C3-C4-N5 116°; C4-N5-O6-H14 179°; C3-C4-C7-C8 -150° | 1.15